Bond lengths and angles (computed, gas phase, atoms numbered as in the SMILES, hydrogens last)

**C=C[C@@]12CCN[C@@]1(CC)[C@](F)(C(=O)O)O[C@@H](Br)[C@@H]2OC**

| bond | length (Å) |
| --- | --- |
| C1=C2 | 1.334 |
| C2-C3 | 1.521 |
| C3-C4 | 1.530 |
| C4-C5 | 1.559 |
| C5-N6 | 1.483 |
| N6-C7 | 1.456 |
| C7-C8 | 1.556 |
| C8-C9 | 1.526 |
| C7-C10 | 1.528 |
| C10-F11 | 1.376 |
| C10-C12 | 1.539 |
| C12=O13 | 1.197 |
| C12-O14 | 1.337 |
| C10-O15 | 1.390 |
| O15-C16 | 1.394 |
| C16-Br17 | 1.981 |
| C16-C18 | 1.552 |
| C18-O19 | 1.411 |
| O19-C20 | 1.415 |
| C7-C3 | 1.573 |
| C18-C3 | 1.529 |
| C1-H21 | 1.080 |
| C1-H22 | 1.081 |
| C2-H23 | 1.079 |
| C4-H24 | 1.086 |
| C4-H25 | 1.087 |
| C5-H26 | 1.087 |
| C5-H27 | 1.089 |
| N6-H28 | 1.014 |
| C8-H29 | 1.085 |
| C8-H30 | 1.088 |
| C9-H31 | 1.086 |
| C9-H32 | 1.087 |
| C9-H33 | 1.090 |
| O14-H34 | 0.966 |
| C16-H35 | 1.084 |
| C18-H36 | 1.093 |
| C20-H37 | 1.093 |
| C20-H38 | 1.086 |
| C20-H39 | 1.093 |

| angle | value (degrees) |
| --- | --- |
| C1-C2-C3 | 126.8 |
| C2-C3-C4 | 109.6 |
| C2-C3-C7 | 112.1 |
| C2-C3-C18 | 106.2 |
| C4-C3-C7 | 99.2 |
| C4-C3-C18 | 118.9 |
| C7-C3-C18 | 110.8 |
| C3-C4-C5 | 102.5 |
| C4-C5-N6 | 108.3 |
| C5-N6-C7 | 102.8 |
| N6-C7-C8 | 108.8 |
| N6-C7-C10 | 116.4 |
| N6-C7-C3 | 102.7 |
| C8-C7-C10 | 107.6 |

**CNc1cccc(C(=O)c2nnn[nH]2)c1**

| bond | length (Å) |
| --- | --- |
| C1-N2 | 1.448 |
| N2-C3 | 1.382 |
| C3:C4 | 1.402 |
| C4:C5 | 1.387 |
| C5:C6 | 1.388 |
| C6:C7 | 1.396 |
| C7-C8 | 1.476 |
| C8=O9 | 1.220 |
| C8-C10 | 1.495 |
| C10:N11 | 1.318 |
| N11:N12 | 1.356 |
| N12:N13 | 1.295 |
| N13:N14 | 1.331 |
| C7:C15 | 1.398 |
| C15:C3 | 1.397 |
| N14:C10 | 1.341 |
| C1-H16 | 1.086 |
| C1-H17 | 1.094 |
| C1-H18 | 1.089 |
| N2-H19 | 1.004 |
| C4-H20 | 1.083 |
| C5-H21 | 1.081 |
| C6-H22 | 1.079 |
| N14-H23 | 1.006 |
| C15-H24 | 1.078 |

| angle | value (degrees) |
| --- | --- |
| C1-N2-C3 | 120.1 |
| N2-C3-C4 | 119.9 |
| N2-C3-C15 | 121.3 |
| C4-C3-C15 | 118.7 |
| C3-C4-C5 | 120.9 |
| C4-C5-C6 | 120.7 |
| C5-C6-C7 | 118.8 |
| C6-C7-C8 | 117.0 |
| C6-C7-C15 | 121.0 |
| C8-C7-C15 | 122.0 |
| C7-C8-O9 | 122.9 |
| C7-C8-C10 | 122.0 |
| O9-C8-C10 | 115.1 |
| C8-C10-N11 | 133.3 |

**C#Cc1ccc2cccc(C)c2c1**

| bond | length (Å) |
| --- | --- |
| C1#C2 | 1.208 |
| C2-C3 | 1.430 |
| C3:C4 | 1.418 |
| C4:C5 | 1.368 |
| C5:C6 | 1.417 |
| C6:C7 | 1.416 |
| C7:C8 | 1.369 |
| C8:C9 | 1.412 |
| C9:C10 | 1.374 |
| C10-C11 | 1.501 |
| C10:C12 | 1.428 |
| C12:C13 | 1.415 |
| C13:C3 | 1.379 |
| C12:C6 | 1.420 |
| C1-H14 | 1.061 |
| C4-H15 | 1.080 |
| C5-H16 | 1.082 |
| C7-H17 | 1.082 |
| C8-H18 | 1.081 |
| C9-H19 | 1.082 |
| C11-H20 | 1.091 |
| C11-H21 | 1.091 |
| C11-H22 | 1.087 |
| C13-H23 | 1.080 |

| angle | value (degrees) |
| --- | --- |
| C1-C2-C3 | 179.5 |
| C2-C3-C4 | 119.7 |
| C2-C3-C13 | 120.5 |
| C4-C3-C13 | 119.8 |
| C3-C4-C5 | 120.0 |
| C4-C5-C6 | 121.2 |
| C5-C6-C7 | 121.3 |
| C5-C6-C12 | 119.2 |
| C7-C6-C12 | 119.6 |
| C6-C7-C8 | 120.1 |
| C7-C8-C9 | 120.3 |
| C8-C9-C10 | 121.7 |
| C9-C10-C11 | 120.7 |
| C9-C10-C12 | 118.8 |

**O=C(O)c1ccc(CF)cc1**

| bond | length (Å) |
| --- | --- |
| O1=C2 | 1.205 |
| C2-O3 | 1.349 |
| C2-C4 | 1.482 |
| C4:C5 | 1.392 |
| C5:C6 | 1.391 |
| C6:C7 | 1.390 |
| C7-C8 | 1.501 |
| C8-F9 | 1.381 |
| C7:C10 | 1.396 |
| C10:C11 | 1.384 |
| C11:C4 | 1.395 |
| O3-H12 | 0.965 |
| C5-H13 | 1.079 |
| C6-H14 | 1.079 |
| C8-H15 | 1.090 |
| C8-H16 | 1.090 |
| C10-H17 | 1.083 |
| C11-H18 | 1.080 |

| angle | value (degrees) |
| --- | --- |
| O1-C2-O3 | 122.3 |
| O1-C2-C4 | 124.7 |
| O3-C2-C4 | 113.0 |
| C2-C4-C5 | 122.1 |
| C2-C4-C11 | 118.0 |
| C5-C4-C11 | 120.0 |
| C4-C5-C6 | 120.0 |
| C5-C6-C7 | 120.1 |
| C6-C7-C8 | 121.5 |
| C6-C7-C10 | 119.7 |
| C8-C7-C10 | 118.8 |
| C7-C8-F9 | 111.3 |
| C7-C10-C11 | 120.4 |
| C10-C11-C4 | 119.8 |

**C[C@@H]1CCN(c2ccccc2)C(=O)C1**

| bond | length (Å) |
| --- | --- |
| C1-C2 | 1.520 |
| C2-C3 | 1.518 |
| C3-C4 | 1.513 |
| C4-N5 | 1.465 |
| N5-C6 | 1.424 |
| C6:C7 | 1.393 |
| C7:C8 | 1.392 |
| C8:C9 | 1.387 |
| C9:C10 | 1.392 |
| C10:C11 | 1.387 |
| N5-C12 | 1.379 |
| C12=O13 | 1.217 |
| C12-C14 | 1.517 |
| C14-C2 | 1.520 |
| C11:C6 | 1.395 |
| C1-H15 | 1.090 |
| C1-H16 | 1.091 |
| C1-H17 | 1.090 |
| C2-H18 | 1.095 |
| C3-H19 | 1.091 |
| C3-H20 | 1.094 |
| C4-H21 | 1.095 |
| C4-H22 | 1.089 |
| C7-H23 | 1.080 |
| C8-H24 | 1.081 |
| C9-H25 | 1.080 |
| C10-H26 | 1.081 |
| C11-H27 | 1.078 |
| C14-H28 | 1.089 |
| C14-H29 | 1.095 |

| angle | value (degrees) |
| --- | --- |
| C1-C2-C3 | 112.5 |
| C1-C2-C14 | 111.2 |
| C3-C2-C14 | 107.6 |
| C2-C3-C4 | 109.9 |
| C3-C4-N5 | 112.5 |
| C4-N5-C6 | 116.5 |
| C4-N5-C12 | 122.6 |
| C6-N5-C12 | 119.7 |
| N5-C6-C7 | 119.9 |
| N5-C6-C11 | 120.6 |
| C7-C6-C11 | 119.4 |
| C6-C7-C8 | 120.3 |
| C7-C8-C9 | 120.3 |
| C8-C9-C10 | 119.3 |

**C(=N/c1ccccc1S[C@@]12CCCC[C@@H]1CSCC2)/C1CCC1**

| bond | length (Å) |
| --- | --- |
| C1=N2 | 1.273 |
| N2-C3 | 1.408 |
| C3:C4 | 1.398 |
| C4:C5 | 1.385 |
| C5:C6 | 1.392 |
| C6:C7 | 1.386 |
| C7:C8 | 1.401 |
| C8-S9 | 1.771 |
| S9-C10 | 1.860 |
| C10-C11 | 1.531 |
| C11-C12 | 1.526 |
| C12-C13 | 1.522 |
| C13-C14 | 1.522 |
| C14-C15 | 1.532 |
| C15-C16 | 1.527 |
| C16-S17 | 1.808 |
| S17-C18 | 1.805 |
| C18-C19 | 1.523 |
| C1-C20 | 1.487 |
| C20-C21 | 1.552 |
| C21-C22 | 1.543 |
| C22-C23 | 1.543 |
| C8:C3 | 1.405 |
| C15-C10 | 1.543 |
| C23-C20 | 1.552 |
| C19-C10 | 1.537 |
| C1-H24 | 1.092 |
| C4-H25 | 1.081 |
| C5-H26 | 1.081 |
| C6-H27 | 1.080 |
| C7-H28 | 1.081 |
| C11-H29 | 1.092 |
| C11-H30 | 1.093 |
| C12-H31 | 1.093 |
| C12-H32 | 1.091 |
| C13-H33 | 1.091 |
| C13-H34 | 1.094 |
| C14-H35 | 1.092 |
| C14-H36 | 1.093 |
| C15-H37 | 1.096 |
| C16-H38 | 1.088 |
| C16-H39 | 1.090 |
| C18-H40 | 1.089 |
| C18-H41 | 1.091 |
| C19-H42 | 1.094 |
| C19-H43 | 1.091 |
| C20-H44 | 1.089 |
| C21-H45 | 1.091 |
| C21-H46 | 1.087 |
| C22-H47 | 1.087 |
| C22-H48 | 1.089 |
| C23-H49 | 1.091 |
| C23-H50 | 1.087 |

| angle | value (degrees) |
| --- | --- |
| N2-C1-C20 | 129.2 |
| C1-N2-C3 | 120.3 |
| N2-C3-C4 | 117.3 |
| N2-C3-C8 | 123.1 |
| C4-C3-C8 | 119.4 |
| C3-C4-C5 | 120.9 |
| C4-C5-C6 | 120.1 |
| C5-C6-C7 | 119.3 |
| C6-C7-C8 | 121.5 |
| C7-C8-S9 | 118.6 |
| C7-C8-C3 | 118.8 |
| S9-C8-C3 | 122.5 |
| C8-S9-C10 | 104.4 |
| S9-C10-C11 | 108.8 |